Proton affinities of OOCC=CC(F)F (computed, gas phase, 298.15 K, machine-learned potential, ±0.02 eV)

ion formed: atom; proton affinity (eV)
[OH2+]OCC=CC(F)F: O; 7.738
O[OH+]CC=CC(F)F: O; 7.619